## Bond strengths (calculated, isolated molecules, 298.15 K, some bonds left out, from a machine-learned potential, ±2 kJ/mol)

### ON=C(O)c1cccc2oc(F)nc12

bond: radicals formed | bond dissociation enthalpy (kJ/mol)
C-F: ON=C(O)c1cccc2o[c]nc12 + [F] | 552.2
C-C: O[C]=NO + Fc1nc2[c]cccc2o1 | 507.1
C-H: ON=C(O)c1cc[c]c2oc(F)nc12 + [H] | 485.7
C-H: ON=C(O)c1[c]ccc2oc(F)nc12 + [H] | 481.4
C-H: ON=C(O)c1c[c]cc2oc(F)nc12 + [H] | 475.5
O-H: [O]N=C(O)c1cccc2oc(F)nc12 + [H] | 369.0
O-H: [O]C(=NO)c1cccc2oc(F)nc12 + [H] | 347.7
N-O: [OH] + [N]=C(O)c1cccc2oc(F)nc12 | 278.3

### CS(=O)CCN

C-H: [CH2]S(=O)CCN + [H] | 423.5
N-H: CS(=O)CC[NH] + [H] | 420.9
C-H: CS(=O)[CH]CN + [H] | 412.5
C-H: CS(=O)C[CH]N + [H] | 368.1
C-N: [CH2]CS(C)=O + [NH2] | 355.7
C-C: [CH2]S(C)=O + [CH2]N | 348.8
C-S: C[S]=O + [CH2]CN | 231.8
C-S: [CH3] + NCC[S]=O | 229.3

### CC1CCC(C2CCC2)C1

C-H: [CH2]C1CCC(C2CCC2)C1 + [H] | 424.1
C-H: CC1CCC(C2[CH]CC2)C1 + [H] | 419.6
C-H: CC1CCC(C2C[CH]C2)C1 + [H] | 418.2
C-H: CC1CCC([C]2CCC2)C1 + [H] | 412.1
C-H: CC1[CH]C(C2CCC2)CC1 + [H] | 406.7
C-H: CC1[CH]CC(C2CCC2)C1 + [H] | 403.4
C-H: CC1C[CH]C(C2CCC2)C1 + [H] | 403.1
C-H: C[C]1CCC(C2CCC2)C1 + [H] | 396.6
C-H: CC1CC[C](C2CCC2)C1 + [H] | 394.7
C-C: CC1C[CH]CC1 + [CH]1CCC1 | 364.1
C-C: [CH3] + [CH]1CCC(C2CCC2)C1 | 360.3